Distorted molecules, calculated positions (Å) and forces (eV/Å, ±0.009). Atoms in the order of the SMILES, hydrogens last

## CC#C/C=C\[C@H](Br)C=O

Energy above the relaxed shape: 0.274 eV

16
positions, forces
C 1.853 2.222 1.730 -0.033 0.022 -0.027
C 1.268 0.934 1.377 -0.029 -0.047 -0.029
C 0.781 -0.135 1.089 -0.148 -1.321 0.204
C 0.230 -1.467 0.822 -2.271 4.884 -3.926
C -0.700 -1.587 -0.198 1.260 -0.567 1.594
C -1.178 -0.493 -1.068 0.179 0.018 0.232
Br -2.997 0.070 -0.546 0.020 -0.010 0.011
C -1.323 -0.866 -2.526 0.025 -0.105 -0.022
O -1.089 -1.967 -2.954 -0.006 0.051 0.010
H 1.711 2.426 2.789 -0.001 0.002 0.002
H 1.389 3.025 1.162 0.008 0.014 0.002
H 2.921 2.227 1.523 0.012 0.003 -0.006
H 0.521 -2.245 1.369 1.089 -2.965 2.064
H -1.103 -2.572 -0.382 -0.106 -0.015 -0.122
H -0.582 0.411 -0.960 0.008 0.019 -0.005
H -1.674 -0.052 -3.179 -0.006 0.014 0.014

## C=C[C@H]1[C@H]2[C@H](c3cccs3)[C@@H]12

Energy above the relaxed shape: 3.044 eV

21
positions, forces
C 3.208 0.071 -0.818 0.126 -0.421 -0.339
C 3.175 -0.104 0.503 -7.294 -3.133 -3.531
C 1.842 -0.895 0.999 4.508 -0.341 0.630
C 0.557 -0.300 1.377 -0.669 0.220 9.373
C 0.214 0.292 0.184 -7.709 1.142 -2.156
C -1.420 0.389 -0.004 5.623 1.401 2.418
C -2.149 -0.100 -0.966 -1.165 -1.965 -4.979
C -3.484 0.399 -0.940 -1.650 -1.151 -0.278
C -3.684 1.207 0.137 -2.302 0.311 0.270
S -2.234 1.442 1.072 -1.189 -0.154 -0.517
C 0.580 -1.060 0.254 3.267 -3.408 -3.490
H 3.973 0.659 -1.169 1.887 1.342 -0.975
H 2.617 -0.336 -1.681 0.017 0.039 1.725
H 3.657 0.319 1.249 2.833 2.033 2.847
H 2.313 -1.733 1.579 -1.551 0.370 -0.259
H -0.091 -0.481 2.302 1.238 0.564 -1.405
H 0.716 1.059 -0.204 2.072 2.743 -1.877
H -1.784 -0.710 -1.896 -0.431 1.078 2.210
H -4.370 0.002 -1.562 1.768 0.858 0.930
H -4.763 1.468 0.393 1.991 0.177 0.141
H 0.180 -1.961 -0.012 -1.371 -1.703 -0.737